## Bonds broken and formed, computed (isolated molecules, 298.15 K, bond dissociation enthalpies in kJ/mol, ±2 kJ/mol)

CSc1coc(Br)n1 + ammonia (N) -> NBr + CSc1cocn1
Broken: Br-C in CSc1coc(Br)n1 346.3, N-H in ammonia (N) 448.6
Formed: Br-N in NBr 217.8, C-H in CSc1cocn1 495.1
ΔH = 794.9 - 712.9 = 82.0 kJ/mol

CSc1coc(C=O)n1 + hydrogen peroxide (OO) -> CSc1coc(C(=O)O)n1 + water (O)
Broken: C-H in CSc1coc(C=O)n1 389.4, O-O in hydrogen peroxide (OO) 209.5
Formed: C-O in CSc1coc(C(=O)O)n1 459.9, H-O in water (O) 496.4
ΔH = 598.9 - 956.3 = -357.4 kJ/mol